# Conformers of C=C[C@@H]1NCC[C@H](C(=O)c2ncnc3cccc(N)c23)S1 (computed, gas phase, atoms numbered as in the SMILES, hydrogens last, machine-learned potential, ±0.4 kJ/mol)

conformer: shape, energy above the lowest (kJ/mol)
1: C1-C2-C3-N4 -8°; C6-C7-C8-O9 -8°; C7-C8-C10-N11 -53°; C17-C18-N19-H36 -10°; C2 on C3 equatorial; C8 on C7 equatorial; hydrogen bond N19-H···O9 1.94 Å, 0.0
2: C1-C2-C3-N4 131°; C6-C7-C8-O9 -8°; C7-C8-C10-N11 -53°; C17-C18-N19-H36 -142°; C2 on C3 equatorial; C8 on C7 equatorial; hydrogen bond N19-H···O9 1.93 Å, 3.1
3: C1-C2-C3-N4 129°; C6-C7-C8-O9 -9°; C7-C8-C10-N11 -54°; C17-C18-N19-H36 -10°; C2 on C3 equatorial; C8 on C7 equatorial; hydrogen bond N19-H···O9 1.94 Å, 3.1
4: C1-C2-C3-N4 131°; C6-C7-C8-O9 -119°; C7-C8-C10-N11 57°; C17-C18-N19-H36 9°; C2 on C3 equatorial; C8 on C7 equatorial; hydrogen bond N19-H···O9 1.96 Å, 5.6
5: C1-C2-C3-N4 17°; C6-C7-C8-O9 -8°; C7-C8-C10-N11 -55°; C17-C18-N19-H36 -9°; C2 on C3 equatorial; C8 on C7 equatorial; hydrogen bond N19-H···O9 1.95 Å, 10.7